Calculated enthalpies of isomers of C10H7F2NO (gas phase, 298.15 K, machine-learned potential, ±0.01 eV)

isomer: ΔH relative to the lowest isomer listed (eV)
N#Cc1ccc([C@H]2O[C@H]2C(F)F)cc1: 0.037
N#Cc1ccc([C@H]2O[C@@H]2C(F)F)cc1: 0.000